## Calculated enthalpies of homolysis of COC(=O)CNC(=O)C(N)S(C)(=O)=O (isolated molecules, 298.15 K, ±0.6 kcal/mol)

{"bond": "C-O", "radicals_formed": "methyl radical, [CH3] + CS(=O)(=O)C(N)C(=O)NCC([O])=O", "enthalpy_of_homolysis_kcal_per_mol": 90.1}
{"bond": "C-O", "radicals_formed": "methoxy radical, C[O] + CS(=O)(=O)C(N)C(=O)NC[C]=O", "enthalpy_of_homolysis_kcal_per_mol": 101.7}
{"bond": "C-C", "radicals_formed": "CO[C]=O + [CH2]NC(=O)C(N)S(C)(=O)=O", "enthalpy_of_homolysis_kcal_per_mol": 88.7}
{"bond": "C-N", "radicals_formed": "[CH2]C(=O)OC + CS(=O)(=O)C(N)C([NH])=O", "enthalpy_of_homolysis_kcal_per_mol": 97.2}
{"bond": "C-N", "radicals_formed": "COC(=O)C[NH] + CS(=O)(=O)C(N)[C]=O", "enthalpy_of_homolysis_kcal_per_mol": 104.6}
{"bond": "C-C", "radicals_formed": "COC(=O)CN[C]=O + CS(=O)(=O)[CH]N", "enthalpy_of_homolysis_kcal_per_mol": 81.6}
{"bond": "C-N", "radicals_formed": "COC(=O)CNC(=O)[CH]S(C)(=O)=O + amino radical, [NH2]", "enthalpy_of_homolysis_kcal_per_mol": 88.9}
{"bond": "C-S", "radicals_formed": "COC(=O)CNC(=O)[CH]N + C[S](=O)=O", "enthalpy_of_homolysis_kcal_per_mol": 61.7}
{"bond": "C-S", "radicals_formed": "COC(=O)CNC(=O)C(N)[S](=O)=O + methyl radical, [CH3]", "enthalpy_of_homolysis_kcal_per_mol": 73.1}
{"bond": "C-H", "radicals_formed": "[CH2]OC(=O)CNC(=O)C(N)S(C)(=O)=O + hydrogen atom, [H]", "enthalpy_of_homolysis_kcal_per_mol": 102.0}
{"bond": "C-H", "radicals_formed": "COC(=O)[CH]NC(=O)C(N)S(C)(=O)=O + hydrogen atom, [H]", "enthalpy_of_homolysis_kcal_per_mol": 87.2}
{"bond": "N-H", "radicals_formed": "COC(=O)C[N]C(=O)C(N)S(C)(=O)=O + hydrogen atom, [H]", "enthalpy_of_homolysis_kcal_per_mol": 115.7}
{"bond": "C-H", "radicals_formed": "COC(=O)CNC(=O)[C](N)S(C)(=O)=O + hydrogen atom, [H]", "enthalpy_of_homolysis_kcal_per_mol": 89.4}
{"bond": "N-H", "radicals_formed": "COC(=O)CNC(=O)C([NH])S(C)(=O)=O + hydrogen atom, [H]", "enthalpy_of_homolysis_kcal_per_mol": 104.7}
{"bond": "C-H", "radicals_formed": "[CH2]S(=O)(=O)C(N)C(=O)NCC(=O)OC + hydrogen atom, [H]", "enthalpy_of_homolysis_kcal_per_mol": 106.0}